Tautomeric equilibria, computed (gas phase, 298.15 K, machine-learned potential, ±0.6 kcal/mol)

{"tautomer_a": "CC(=O)N=c1cc[nH]cc1CO", "tautomer_b": "CC(=O)Nc1ccncc1CO", "delta_h_a_to_b_kcal_per_mol": -14.5, "delta_g_a_to_b_kcal_per_mol": -14.9}
{"tautomer_a": "C=C(O)Nc1ccncc1CO", "tautomer_b": "CC(=O)Nc1ccncc1CO", "delta_h_a_to_b_kcal_per_mol": -23.6, "delta_g_a_to_b_kcal_per_mol": -24.3}
{"tautomer_a": "C=C(O)N=c1cc[nH]cc1CO", "tautomer_b": "CC(=O)Nc1ccncc1CO", "delta_h_a_to_b_kcal_per_mol": -32.8, "delta_g_a_to_b_kcal_per_mol": -33.7}
{"tautomer_a": "CC(O)=Nc1ccncc1CO", "tautomer_b": "CC(=O)Nc1ccncc1CO", "delta_h_a_to_b_kcal_per_mol": -12.0, "delta_g_a_to_b_kcal_per_mol": -12.5}
{"tautomer_a": "C=C(O)N=c1cc[nH]cc1Cc1ccccc1", "tautomer_b": "CC(=O)Nc1ccncc1Cc1ccccc1", "delta_h_a_to_b_kcal_per_mol": -33.7, "delta_g_a_to_b_kcal_per_mol": -34.3}
{"tautomer_a": "CC(O)=Nc1ccncc1Cc1ccccc1", "tautomer_b": "CC(=O)Nc1ccncc1Cc1ccccc1", "delta_h_a_to_b_kcal_per_mol": -8.5, "delta_g_a_to_b_kcal_per_mol": -9.3}
{"tautomer_a": "C=C(O)Nc1ccncc1Cc1ccccc1", "tautomer_b": "CC(=O)Nc1ccncc1Cc1ccccc1", "delta_h_a_to_b_kcal_per_mol": -23.7, "delta_g_a_to_b_kcal_per_mol": -24.5}
{"tautomer_a": "CC(=O)N=c1cc[nH]cc1Cc1ccccc1", "tautomer_b": "CC(=O)Nc1ccncc1Cc1ccccc1", "delta_h_a_to_b_kcal_per_mol": -15.9, "delta_g_a_to_b_kcal_per_mol": -15.8}
{"tautomer_a": "CC(O)=Nc1ccncc1N", "tautomer_b": "CC(=O)Nc1ccncc1N", "delta_h_a_to_b_kcal_per_mol": -9.6, "delta_g_a_to_b_kcal_per_mol": -9.6}
{"tautomer_a": "CC(=O)N=c1cc[nH]cc1N", "tautomer_b": "CC(=O)Nc1ccncc1N", "delta_h_a_to_b_kcal_per_mol": -14.1, "delta_g_a_to_b_kcal_per_mol": -13.9}
{"tautomer_a": "C=C(O)Nc1ccncc1N", "tautomer_b": "CC(=O)Nc1ccncc1N", "delta_h_a_to_b_kcal_per_mol": -24.0, "delta_g_a_to_b_kcal_per_mol": -24.0}
{"tautomer_a": "C=C(O)N=c1cc[nH]cc1N", "tautomer_b": "CC(=O)Nc1ccncc1N", "delta_h_a_to_b_kcal_per_mol": -32.6, "delta_g_a_to_b_kcal_per_mol": -32.9}
{"tautomer_a": "CC(O)=Nc1ccncc1N(C)C", "tautomer_b": "CC(=O)Nc1ccncc1N(C)C", "delta_h_a_to_b_kcal_per_mol": -9.1, "delta_g_a_to_b_kcal_per_mol": -10.7}
{"tautomer_a": "C=C(O)N=c1cc[nH]cc1N(C)C", "tautomer_b": "CC(=O)Nc1ccncc1N(C)C", "delta_h_a_to_b_kcal_per_mol": -36.8, "delta_g_a_to_b_kcal_per_mol": -37.7}
{"tautomer_a": "CC(=O)N=c1cc[nH]cc1N(C)C", "tautomer_b": "CC(=O)Nc1ccncc1N(C)C", "delta_h_a_to_b_kcal_per_mol": -19.1, "delta_g_a_to_b_kcal_per_mol": -19.4}
{"tautomer_a": "C=C(O)Nc1ccncc1N(C)C", "tautomer_b": "CC(=O)Nc1ccncc1N(C)C", "delta_h_a_to_b_kcal_per_mol": -23.8, "delta_g_a_to_b_kcal_per_mol": -24.5}
{"tautomer_a": "C=C(O)NC1C=CN=CC1=O", "tautomer_b": "CC(=O)Nc1ccncc1O", "delta_h_a_to_b_kcal_per_mol": -52.2, "delta_g_a_to_b_kcal_per_mol": -51.9}
{"tautomer_a": "C=C(O)N=c1cc[nH]cc1O", "tautomer_b": "CC(=O)Nc1ccncc1O", "delta_h_a_to_b_kcal_per_mol": -31.3, "delta_g_a_to_b_kcal_per_mol": -31.7}
{"tautomer_a": "CC(=O)N=C1C=CNCC1=O", "tautomer_b": "CC(=O)Nc1ccncc1O", "delta_h_a_to_b_kcal_per_mol": -29.5, "delta_g_a_to_b_kcal_per_mol": -28.4}
{"tautomer_a": "C=C(O)NC1=CC=NCC1=O", "tautomer_b": "CC(=O)Nc1ccncc1O", "delta_h_a_to_b_kcal_per_mol": -39.0, "delta_g_a_to_b_kcal_per_mol": -38.3}
{"tautomer_a": "C=C(O)Nc1ccncc1OC(=C)O", "tautomer_b": "CC(=O)Nc1ccncc1OC(C)=O", "delta_h_a_to_b_kcal_per_mol": -47.4, "delta_g_a_to_b_kcal_per_mol": -48.6}
{"tautomer_a": "C=C(O)Nc1ccncc1OC(C)=O", "tautomer_b": "CC(=O)Nc1ccncc1OC(C)=O", "delta_h_a_to_b_kcal_per_mol": -23.1, "delta_g_a_to_b_kcal_per_mol": -24.3}
{"tautomer_a": "C=C(O)Oc1cnccc1NC(C)=O", "tautomer_b": "CC(=O)Nc1ccncc1OC(C)=O", "delta_h_a_to_b_kcal_per_mol": -23.3, "delta_g_a_to_b_kcal_per_mol": -23.8}
{"tautomer_a": "C=C(O)Oc1cnccc1N=C(C)O", "tautomer_b": "CC(=O)Nc1ccncc1OC(C)=O", "delta_h_a_to_b_kcal_per_mol": -34.4, "delta_g_a_to_b_kcal_per_mol": -35.4}
{"tautomer_a": "CC(O)=NC1C=CN=CC1=S", "tautomer_b": "CC(=O)Nc1ccncc1S", "delta_h_a_to_b_kcal_per_mol": -46.5, "delta_g_a_to_b_kcal_per_mol": -46.8}
{"tautomer_a": "CC(O)=NC1=CC=NCC1=S", "tautomer_b": "CC(=O)Nc1ccncc1S", "delta_h_a_to_b_kcal_per_mol": -36.1, "delta_g_a_to_b_kcal_per_mol": -36.5}
{"tautomer_a": "C=C(O)N=c1cc[nH]cc1S", "tautomer_b": "CC(=O)Nc1ccncc1S", "delta_h_a_to_b_kcal_per_mol": -33.0, "delta_g_a_to_b_kcal_per_mol": -34.0}
{"tautomer_a": "CC(=O)NC1C=CN=CC1=S", "tautomer_b": "CC(=O)Nc1ccncc1S", "delta_h_a_to_b_kcal_per_mol": -32.8, "delta_g_a_to_b_kcal_per_mol": -32.7}
{"tautomer_a": "CC(O)=Nc1ccncc1S(C)(=O)=O", "tautomer_b": "CC(=O)Nc1ccncc1S(C)(=O)=O", "delta_h_a_to_b_kcal_per_mol": -10.9, "delta_g_a_to_b_kcal_per_mol": -11.1}
{"tautomer_a": "CC(=O)N=c1cc[nH]cc1S(C)(=O)=O", "tautomer_b": "CC(=O)Nc1ccncc1S(C)(=O)=O", "delta_h_a_to_b_kcal_per_mol": -18.1, "delta_g_a_to_b_kcal_per_mol": -17.8}
{"tautomer_a": "C=C(O)Nc1ccncc1S(C)(=O)=O", "tautomer_b": "CC(=O)Nc1ccncc1S(C)(=O)=O", "delta_h_a_to_b_kcal_per_mol": -23.5, "delta_g_a_to_b_kcal_per_mol": -24.2}
{"tautomer_a": "C=C(O)N=c1cc[nH]cc1S(C)(=O)=O", "tautomer_b": "CC(=O)Nc1ccncc1S(C)(=O)=O", "delta_h_a_to_b_kcal_per_mol": -34.9, "delta_g_a_to_b_kcal_per_mol": -35.4}
{"tautomer_a": "C=C(O)Nc1cnccc1C#N", "tautomer_b": "CC(=O)Nc1cnccc1C#N", "delta_h_a_to_b_kcal_per_mol": -24.0, "delta_g_a_to_b_kcal_per_mol": -24.6}
{"tautomer_a": "CC(O)=Nc1cnccc1C#N", "tautomer_b": "CC(=O)Nc1cnccc1C#N", "delta_h_a_to_b_kcal_per_mol": -9.1, "delta_g_a_to_b_kcal_per_mol": -9.9}
{"tautomer_a": "C=C(O)Nc1cnccc1C(=O)O", "tautomer_b": "CC(=O)Nc1cnccc1C(=O)O", "delta_h_a_to_b_kcal_per_mol": -24.4, "delta_g_a_to_b_kcal_per_mol": -25.0}
{"tautomer_a": "CC(O)=Nc1cnccc1C(=O)O", "tautomer_b": "CC(=O)Nc1cnccc1C(=O)O", "delta_h_a_to_b_kcal_per_mol": -12.3, "delta_g_a_to_b_kcal_per_mol": -13.1}
{"tautomer_a": "C=C(O)Nc1cnccc1C(C)(C)C", "tautomer_b": "CC(=O)Nc1cnccc1C(C)(C)C", "delta_h_a_to_b_kcal_per_mol": -21.9, "delta_g_a_to_b_kcal_per_mol": -22.9}
{"tautomer_a": "CC(O)=Nc1cnccc1C(C)(C)C", "tautomer_b": "CC(=O)Nc1cnccc1C(C)(C)C", "delta_h_a_to_b_kcal_per_mol": -5.7, "delta_g_a_to_b_kcal_per_mol": -6.6}
{"tautomer_a": "CC(=O)N=C1C=NC=CC1C(C)=O", "tautomer_b": "CC(=O)Nc1cnccc1C(C)=O", "delta_h_a_to_b_kcal_per_mol": -37.8, "delta_g_a_to_b_kcal_per_mol": -37.3}
{"tautomer_a": "C=C(O)Nc1cnccc1C(=C)O", "tautomer_b": "CC(=O)Nc1cnccc1C(C)=O", "delta_h_a_to_b_kcal_per_mol": -37.7, "delta_g_a_to_b_kcal_per_mol": -38.7}
{"tautomer_a": "C=C(O)c1ccncc1N=C(C)O", "tautomer_b": "CC(=O)Nc1cnccc1C(C)=O", "delta_h_a_to_b_kcal_per_mol": -21.8, "delta_g_a_to_b_kcal_per_mol": -22.6}